## Calculated deprotonation enthalpies of NC=C(CO)C1CC1 (isolated molecules, 298.15 K, from a machine-learned potential, ±0.5 kcal/mol)

ion formed	atom	deprotonation enthalpy (kcal/mol)
[NH-]C=C(CO)C1CC1	N	364.3
NC=C(C[O-])C1CC1	O	368.6